**Enthalpies of homolysis (calculated, isolated molecules, 298.15 K, ±2 kJ/mol)**

**O=C(OCS)c1cccc(O)c1**

bond: radicals formed | enthalpy of homolysis (kJ/mol)
C-S: [CH2]OC(=O)c1cccc(O)c1 + [SH] | 311
C-O: [O]C(=O)c1cccc(O)c1 + [CH2]S | 349
S-H: O=C(OC[S])c1cccc(O)c1 + [H] | 368
O-H: [O]c1cccc(C(=O)OCS)c1 + [H] | 373
C-H: O=C(O[CH]S)c1cccc(O)c1 + [H] | 404
C-O: O=[C]c1cccc(O)c1 + [O]CS | 418
C-C: O=[C]OCS + Oc1c[c]ccc1 | 455
C-O: O=C(OCS)c1c[c]ccc1 + [OH] | 468
C-H: O=C(OCS)c1c[c]cc(O)c1 + [H] | 473
C-H: O=C(OCS)c1cc[c]c(O)c1 + [H] | 477
C-H: O=C(OCS)c1[c]c(O)ccc1 + [H] | 480
C-H: O=C(OCS)c1[c]ccc(O)c1 + [H] | 480

**O=C(OCS)c1cccc([N+](=O)[O-])c1**

C-N: O=C(OCS)c1c[c]ccc1 + O=[N+][O-] | 304
C-S: [CH2]OC(=O)c1cccc([N+](=O)[O-])c1 + [SH] | 311
C-O: [O]C(=O)c1cccc([N+](=O)[O-])c1 + [CH2]S | 354
S-H: O=C(OC[S])c1cccc([N+](=O)[O-])c1 + [H] | 367
C-H: O=C(O[CH]S)c1cccc([N+](=O)[O-])c1 + [H] | 405
C-O: O=[C]c1cccc([N+](=O)[O-])c1 + [O]CS | 421
C-C: O=[C]OCS + O=[N+]([O-])c1c[c]ccc1 | 452
C-H: O=C(OCS)c1c[c]cc([N+](=O)[O-])c1 + [H] | 476
C-H: O=C(OCS)c1[c]ccc([N+](=O)[O-])c1 + [H] | 480
C-H: O=C(OCS)c1cc[c]c([N+](=O)[O-])c1 + [H] | 484
C-H: O=C(OCS)c1[c]c([N+](=O)[O-])ccc1 + [H] | 488

**O=C(OC[N+](=O)[O-])c1cccc(Br)c1**

C-N: [CH2]OC(=O)c1cccc(Br)c1 + O=[N+][O-] | 243
C-Br: O=C(OC[N+](=O)[O-])c1c[c]ccc1 + [Br] | 342
C-O: [O]C(=O)c1cccc(Br)c1 + [CH2][N+](=O)[O-] | 367
C-O: O=[C]c1cccc(Br)c1 + [O]C[N+](=O)[O-] | 415
C-H: O=C(O[CH][N+](=O)[O-])c1cccc(Br)c1 + [H] | 419
C-C: O=[C]OC[N+](=O)[O-] + Brc1c[c]ccc1 | 462
C-H: O=C(OC[N+](=O)[O-])c1c[c]cc(Br)c1 + [H] | 475
C-H: O=C(OC[N+](=O)[O-])c1cc[c]c(Br)c1 + [H] | 478
C-H: O=C(OC[N+](=O)[O-])c1[c]ccc(Br)c1 + [H] | 479
C-H: O=C(OC[N+](=O)[O-])c1[c]c(Br)ccc1 + [H] | 482